Calculated electron affinities of radicals (isolated molecules, 298.15 K, from a machine-learned potential, ±0.03 eV)

| radical | anion | electron affinity (eV) |
| --- | --- | --- |
| [CH2]C(=O)Oc1cc(N)cc(OC(C)=O)n1 | [CH2-]C(=O)Oc1cc(N)cc(OC(C)=O)n1 | 2.471 |
| CC(=O)Oc1cc([NH])cc(OC(C)=O)n1 | CC(=O)Oc1cc([NH-])cc(OC(C)=O)n1 | 2.964 |